Calculated positions (bohr) and forces (hartree/bohr, ±0.00018), a distorted molecule. Atoms in the order of the SMILES, hydrogens last

# [N-]=[N+]=NCC(F)F

Energy above the relaxed shape: 0.0918 hartree

atom x y z Fx Fy Fz
N1 -3.508 4.050 1.818 0.0669 -0.0960 -0.1510
N2 -2.488 2.800 -0.066 -0.0489 0.1022 0.1497
N3 -0.876 1.947 -1.543 -0.0246 0.0060 0.0029
C4 -0.510 -0.712 -1.181 0.0333 -0.0677 0.0170
C5 2.098 -1.058 0.672 -0.0910 -0.0156 -0.0077
F6 2.573 -3.747 0.803 -0.0017 0.0702 0.0066
F7 1.337 0.014 3.085 0.0314 -0.0327 -0.0510
H8 0.012 -1.775 -3.020 -0.0103 0.0239 0.0281
H9 -2.191 -1.764 -0.247 0.0302 0.0206 -0.0140
H10 3.486 0.097 -0.326 0.0147 -0.0111 0.0193